Computed heats of reaction (isolated molecules, 298.15 K, ±1.7 to 3 kJ/mol)

reaction: reaction enthalpy (kJ/mol)
NC(=O)Nc1ccc(F)cc1 + water (O) ⇌ NC(=O)O + Nc1ccc(F)cc1: -1.6
NC(=O)Nc1ccc(F)cc1 + nitric acid (O[N+](=O)[O-]) ⇌ NC(=O)Nc1ccc(F)c([N+](=O)[O-])c1 + water (O): -98.8
NC(=O)Nc1ccccc1 + water (O) ⇌ ammonia (N) + O=C(O)Nc1ccccc1: -6.8
NC(=O)Nc1ccccc1 + water (O) ⇌ NC(=O)O + aniline (Nc1ccccc1): -2.9
urea (NC(N)=O) + water (O) ⇌ ammonia (N) + NC(=O)O: -3.7